Enthalpies of homolysis (calculated, gas phase, 298.15 K, ±0.02 eV)

Oc1ccnc(-c2ccccc2)c1

bond: radicals formed | enthalpy of homolysis (eV)
- O-H: [O]c1ccnc(-c2ccccc2)c1 + [H] | 4.092
- C-H: Oc1c[c]nc(-c2ccccc2)c1 + [H] | 4.637
- C-H: Oc1ccnc(-c2[c]cccc2)c1 + [H] | 4.821
- C-H: Oc1[c]c(-c2ccccc2)ncc1 + [H] | 4.871
- C-O: [OH] + [c]1ccnc(-c2ccccc2)c1 | 4.878
- C-H: Oc1ccnc(-c2c[c]ccc2)c1 + [H] | 4.881
- C-H: Oc1ccnc(-c2cc[c]cc2)c1 + [H] | 4.894
- C-C: Oc1c[c]ncc1 + [c]1ccccc1 | 4.950
- C-H: Oc1[c]cnc(-c2ccccc2)c1 + [H] | 4.957

C=CC1CCCC(C(=O)Cc2nn[nH]n2)CC1

- C-C: C=CC1CCCC([C]=O)CC1 + [CH2]c1nn[nH]n1 | 3.205
- C-H: C=C[C]1CCCC(C(=O)Cc2nn[nH]n2)CC1 + [H] | 3.454
- C-C: C=CC1CC[CH]CCC1 + O=[C]Cc1nn[nH]n1 | 3.521
- C-H: C=CC1CCC[C](C(=O)Cc2nn[nH]n2)CC1 + [H] | 3.702
- C-H: C=CC1CCCC(C(=O)[CH]c2nn[nH]n2)CC1 + [H] | 3.831
- C-H: C=CC1CC[CH]C(C(=O)Cc2nn[nH]n2)CC1 + [H] | 4.122
- C-H: C=CC1C[CH]C(C(=O)Cc2nn[nH]n2)CCC1 + [H] | 4.159
- C-H: C=CC1[CH]CC(C(=O)Cc2nn[nH]n2)CCC1 + [H] | 4.177
- C-H: C=CC1C[CH]CC(C(=O)Cc2nn[nH]n2)CC1 + [H] | 4.179
- C-C: [CH]=C + O=C(Cc1nn[nH]n1)C1CC[CH]CCC1 | 4.183
- C-H: C=CC1[CH]CCC(C(=O)Cc2nn[nH]n2)CC1 + [H] | 4.214
- C-H: C=[C]C1CCCC(C(=O)Cc2nn[nH]n2)CC1 + [H] | 4.668
- C-C: [CH2]C(=O)C1CCCC(C=C)CC1 + [c]1nn[nH]n1 | 4.696
- N-H: C=CC1CCCC(C(=O)CC2=N[N]N=N2)CC1 + [H] | 4.719
- C-H: [CH]=CC1CCCC(C(=O)Cc2nn[nH]n2)CC1 + [H] | 4.808

N#Cc1ncn[nH]1

- N-H: N#CC1=NC=N[N]1 + [H] | 4.722
- C-H: N#Cc1n[c]n[nH]1 + [H] | 5.201
- C-C: [C]#N + [c]1ncn[nH]1 | 5.788